**Computed bond dissociation enthalpies (isolated molecules, 298.15 K, some bonds left out, ±2 kJ/mol)**

**[N-]=[N+]=Nc1cccc(CC(=O)O)c1**

| bond | radicals formed | bond dissociation enthalpy (kJ/mol) |
| --- | --- | --- |
| C-C | [CH2]c1cccc(N=[N+]=[N-])c1 + O=[C]O | 332.3 |
| C-H | [N-]=[N+]=Nc1cccc([CH]C(=O)O)c1 + hydrogen atom ([H]) | 353.3 |
| C-N | [N]=[N+]=[N-] + O=C(O)Cc1c[c]ccc1 | 370.2 |
| C-C | [N-]=[N+]=Nc1c[c]ccc1 + [CH2]C(=O)O | 410.1 |
| C-O | [N-]=[N+]=Nc1cccc(C[C]=O)c1 + hydroxyl radical ([OH]) | 457.5 |
| O-H | [N-]=[N+]=Nc1cccc(CC([O])=O)c1 + hydrogen atom ([H]) | 459.0 |
| C-H | [N-]=[N+]=Nc1c[c]cc(CC(=O)O)c1 + hydrogen atom ([H]) | 473.4 |
| C-H | [N-]=[N+]=Nc1cc[c]c(CC(=O)O)c1 + hydrogen atom ([H]) | 476.1 |
| C-H | [N-]=[N+]=Nc1[c]c(CC(=O)O)ccc1 + hydrogen atom ([H]) | 477.5 |
| C-H | [N-]=[N+]=Nc1[c]ccc(CC(=O)O)c1 + hydrogen atom ([H]) | 482.1 |

**CSCC(=O)NCN**

| bond | radicals formed | bond dissociation enthalpy (kJ/mol) |
| --- | --- | --- |
| C-S | C[S] + [CH2]C(=O)NCN | 296.3 |
| C-S | methyl radical ([CH3]) + NCNC(=O)C[S] | 311.7 |
| C-C | [CH2]SC + NCN[C]=O | 340.6 |
| C-N | [CH2]NC(=O)CSC + amino radical ([NH2]) | 345.8 |
| C-H | CS[CH]C(=O)NCN + hydrogen atom ([H]) | 382.4 |
| C-H | CSCC(=O)N[CH]N + hydrogen atom ([H]) | 390.5 |
| C-N | CSCC([NH])=O + [CH2]N | 392.7 |
| C-H | [CH2]SCC(=O)NCN + hydrogen atom ([H]) | 396.4 |
| C-N | CSC[C]=O + [NH]CN | 412.7 |
| N-H | CSCC(=O)NC[NH] + hydrogen atom ([H]) | 430.5 |
| N-H | CSCC(=O)[N]CN + hydrogen atom ([H]) | 458.0 |

**CON1CCOC(C(F)(F)F)C1**

| bond | radicals formed | bond dissociation enthalpy (kJ/mol) |
| --- | --- | --- |
| N-O | methoxy radical (C[O]) + FC(F)(F)C1C[N]CCO1 | 231.9 |
| C-O | methyl radical ([CH3]) + [O]N1CCOC(C(F)(F)F)C1 | 232.6 |
| C-C | CON1C[CH]OCC1 + F[C](F)F | 400.0 |
| C-H | CON1[CH]COC(C(F)(F)F)C1 + hydrogen atom ([H]) | 404.1 |
| C-H | CON1CCO[C](C(F)(F)F)C1 + hydrogen atom ([H]) | 404.2 |
| C-H | CON1[CH]C(C(F)(F)F)OCC1 + hydrogen atom ([H]) | 404.9 |
| C-H | [CH2]ON1CCOC(C(F)(F)F)C1 + hydrogen atom ([H]) | 405.9 |
| C-H | CON1C[CH]OC(C(F)(F)F)C1 + hydrogen atom ([H]) | 409.6 |
| C-F | CON1CCOC([C](F)F)C1 + fluorine atom ([F]) | 532.5 |

**C=Cc1cccnc1N**

| bond | radicals formed | bond dissociation enthalpy (kJ/mol) |
| --- | --- | --- |
| N-H | C=Cc1cccnc1[NH] + hydrogen atom ([H]) | 390.8 |
| C-H | C=[C]c1cccnc1N + hydrogen atom ([H]) | 421.7 |
| C-N | C=Cc1[c]nccc1 + amino radical ([NH2]) | 434.5 |
| C-H | C=Cc1cc[c]nc1N + hydrogen atom ([H]) | 450.8 |
| C-H | [CH]=Cc1cccnc1N + hydrogen atom ([H]) | 466.7 |
| C-H | C=Cc1[c]ccnc1N + hydrogen atom ([H]) | 469.7 |
| C-H | C=Cc1c[c]cnc1N + hydrogen atom ([H]) | 478.3 |
| C-C | vinyl radical ([CH]=C) + Nc1[c]cccn1 | 484.9 |

**OCC=CC1CO1**

| bond | radicals formed | bond dissociation enthalpy (kJ/mol) |
| --- | --- | --- |
| C-H | O[CH]C=CC1CO1 + hydrogen atom ([H]) | 320.0 |
| C-O | hydroxyl radical ([OH]) + [CH2]C=CC1CO1 | 328.6 |
| C-H | OCC=C[C]1CO1 + hydrogen atom ([H]) | 392.1 |
| C-C | [CH2]O + [CH]=CC1CO1 | 414.1 |
| C-H | OCC=CC1[CH]O1 + hydrogen atom ([H]) | 432.3 |
| O-H | [O]CC=CC1CO1 + hydrogen atom ([H]) | 442.3 |
| C-C | [CH]=CCO + [CH]1CO1 | 453.0 |
| C-H | OCC=[C]C1CO1 + hydrogen atom ([H]) | 453.6 |
| C-H | OC[C]=CC1CO1 + hydrogen atom ([H]) | 456.6 |

**NC(=O)n1ncnn1**

| bond | radicals formed | bond dissociation enthalpy (kJ/mol) |
| --- | --- | --- |
| C-N | N[C]=O + C1=N[N]N=N1 | 413.1 |
| C-N | amino radical ([NH2]) + O=[C]n1ncnn1 | 447.2 |
| C-H | NC(=O)n1n[c]nn1 + hydrogen atom ([H]) | 509.8 |